Calculated acidities (isolated molecules, 298.15 K, ±0.5 kcal/mol):

C=C(C)CC(=O)OO

ion formed: atom, deprotonation enthalpy (kcal/mol)
C=C(C)[CH-]C(=O)OO: C, 346.5
C=C(C)CC(=O)O[O-]: O, 352.1

COC(=O)CC(C)(C)F

COC(=O)[CH-]C(C)(C)F: C, 365.3

C=C(C)CC(C)O

C=C(C)CC(C)[O-]: O, 372.0